Acidities of CC(C)(F)CC=O, calculated (gas phase, 298.15 K, from a machine-learned potential, ±1.8 kJ/mol)

ion formed        atom  deprotonation enthalpy (kJ/mol)
CC(C)(F)[CH-]C=O  C     1494